Reaction enthalpies from bond strengths (calculated, gas phase, 298.15 K, bond dissociation enthalpies in kcal/mol, ±0.4 kcal/mol):

C=C(C)C(N)=O + chlorine (ClCl) → C=C(Cl)C(N)=O + chloromethane (CCl): ΔH -19.5 kcal/mol
  broken: C-C in C=C(C)C(N)=O 100.6, Cl-Cl in chlorine (ClCl) 57.8
  formed: C-Cl in C=C(Cl)C(N)=O 94.3, C-Cl in chloromethane (CCl) 83.6

isopropenylcyclobutane (C=C(C)C1CCC1) + chlorine (ClCl) → hydrogen chloride (Cl) + C=C(C)C1CC(Cl)C1: ΔH -31.1 kcal/mol
  broken: H-C in isopropenylcyclobutane (C=C(C)C1CCC1) 100.5, Cl-Cl in chlorine (ClCl) 57.8
  formed: H-Cl in hydrogen chloride (Cl) 103.0, C-Cl in C=C(C)C1CC(Cl)C1 86.4

isopropenyloxirane (C=C(C)C1CO1) + water (O) → C=C(O)C1CO1 + methane (C): ΔH 3.1 kcal/mol
  broken: C-C in isopropenyloxirane (C=C(C)C1CO1) 100.5, O-H in water (O) 118.6
  formed: C-O in C=C(O)C1CO1 111.3, C-H in methane (C) 104.7

C=C(C)CC#N + chlorine (ClCl) → chloromethane (CCl) + C=C(Cl)CC#N: ΔH -18.3 kcal/mol
  broken: C-C in C=C(C)CC#N 101.8, Cl-Cl in chlorine (ClCl) 57.8
  formed: C-Cl in chloromethane (CCl) 83.6, C-Cl in C=C(Cl)CC#N 94.3

C=C(C)CCl + hydrogen ([H][H]) → methane (C) + C=CCCl: ΔH -8.6 kcal/mol
  broken: C-C in C=C(C)CCl 99.8, H-H in hydrogen ([H][H]) 104.1
  formed: C-H in methane (C) 104.7, C-H in C=CCCl 107.8

C=C(C)COC + hydrogen fluoride (F) → C=C(C)CF + methanol (CO): ΔH 4.9 kcal/mol
  broken: C-O in C=C(C)COC 72.2, F-H in hydrogen fluoride (F) 136.3
  formed: C-F in C=C(C)CF 98.9, O-H in methanol (CO) 104.7

C=C(C)F + hydrogen ([H][H]) → C=CF + methane (C): ΔH -6.5 kcal/mol
  broken: C-C in C=C(C)F 106.5, H-H in hydrogen ([H][H]) 104.1
  formed: C-H in C=CF 112.4, C-H in methane (C) 104.7

C=C(C)N + bromine (BrBr) → NBr + C=C(C)Br: ΔH 15.9 kcal/mol
  broken: N-C in C=C(C)N 101.0, Br-Br in bromine (BrBr) 46.0
  formed: N-Br in NBr 52.1, C-Br in C=C(C)Br 79.0